Electron affinities of radicals, calculated (isolated molecules, 298.15 K, machine-learned potential, ±0.5 kcal/mol)

radical	anion	electron affinity (kcal/mol)
CC(C)(C)COP([O])(=O)O	CC(C)(C)COP(=O)([O-])O	99.6
CC(C)COP([O])(=O)O	CC(C)COP(=O)([O-])O	99.0
CN(C)COP([O])(=O)O	CN(C)COP(=O)([O-])O	98.5
COCOP([O])(=O)O	COCOP(=O)([O-])O	103.4